Calculated bond dissociation enthalpy by substituent (isolated molecules, 298.15 K, ±3 kJ/mol)

substituent,molecule,product,bond dissociation enthalpy (kJ/mol)
ethyl,CCCC(N)CNC(C)=O,CCC[CH]N + [CH2]NC(C)=O,328
acetyl,CC(=O)CC(N)CNC(C)=O,CC(=O)C[CH]N + [CH2]NC(C)=O,328
cyano,CC(=O)NCC(N)CC#N,[CH2]NC(C)=O + N#CC[CH]N,328
methyl,CCC(N)CNC(C)=O,CC[CH]N + [CH2]NC(C)=O,331
carboxy,CC(=O)NCC(N)CC(=O)O,[CH2]NC(C)=O + N[CH]CC(=O)O,336

substituent,molecule,product,bond dissociation enthalpy (kJ/mol)
cyclopropyl,C=CCC(=O)Nc1cccc(C2CC2)c1,C=CCC([NH])=O + [c]1cccc(C2CC2)c1,467
ethynyl,C#Cc1cccc(NC(=O)CC=C)c1,C#Cc1c[c]ccc1 + C=CCC([NH])=O,469
trifluoromethyl,C=CCC(=O)Nc1cccc(C(F)(F)F)c1,C=CCC([NH])=O + FC(F)(F)c1c[c]ccc1,470
acetyl,C=CCC(=O)Nc1cccc(C(C)=O)c1,C=CCC([NH])=O + CC(=O)c1c[c]ccc1,471
carbamoyl,C=CCC(=O)Nc1cccc(C(N)=O)c1,C=CCC([NH])=O + NC(=O)c1c[c]ccc1,472

substituent,molecule,product,bond dissociation enthalpy (kJ/mol)
propynyl,CC#CCSSCc1ccc([N+](=O)[O-])cc1,[CH2]C#CC + O=[N+]([O-])c1ccc(CS[S])cc1,204
H,CSSCc1ccc([N+](=O)[O-])cc1,[CH3] + O=[N+]([O-])c1ccc(CS[S])cc1,253
fluoro,O=[N+]([O-])c1ccc(CSSCF)cc1,O=[N+]([O-])c1ccc(CS[S])cc1 + [CH2]F,256
tert-butyl,CC(C)(C)CSSCc1ccc([N+](=O)[O-])cc1,[CH2]C(C)(C)C + O=[N+]([O-])c1ccc(CS[S])cc1,260
methylsulfonyl,CS(=O)(=O)CSSCc1ccc([N+](=O)[O-])cc1,[CH2]S(C)(=O)=O + O=[N+]([O-])c1ccc(CS[S])cc1,265